Relaxed molecules: calculated positions (Å); atoms in no particular order

H1: at (-0.058, -1.659, -1.206)
H2: at (0.245, 1.384, 1.177)
N3: at (-1.245, -0.504, 1.643)
C4: at (0.815, 0.555, 0.756)
H5: at (-0.931, 1.257, -1.195)
C6: at (1.101, 0.879, -0.703)
H7: at (-0.068, 0.407, -2.489)
O8: at (-1.348, -1.267, 2.590)
H9: at (1.407, 1.907, -0.863)
O10: at (-2.016, 0.410, 1.389)
H11: at (-1.646, -1.022, -0.784)
C12: at (-0.578, -0.826, -0.739)
H13: at (0.412, -1.589, 1.076)
Cl14: at (2.465, -0.133, -1.300)
C15: at (-0.083, -0.696, 0.713)
H16: at (1.715, 0.407, 1.346)
C17: at (-0.185, 0.490, -1.412)

SMILES: O=[N+]([O-])[C@H]1CC[C@H](Cl)C1

---

H1: at (-0.037, -0.451, -1.698)
H2: at (2.100, 3.213, 0.405)
O3: at (-4.455, -1.191, -1.164)
C4: at (2.466, 1.128, -1.306)
H5: at (-0.946, -2.717, -0.148)
C6: at (0.866, -0.020, 0.248)
H7: at (-2.812, -1.114, 1.576)
H8: at (1.022, -1.736, -1.117)
O9: at (-3.626, -0.946, 1.065)
H10: at (2.584, 1.826, 1.377)
H11: at (-1.011, 0.843, 0.919)
O12: at (-3.315, -3.088, -0.056)
C13: at (-0.902, -1.633, -0.136)
H14: at (2.172, 0.493, -2.141)
C15: at (1.329, 1.321, -0.310)
S16: at (-3.469, -1.699, -0.300)
H17: at (0.944, 2.469, 1.505)
C18: at (0.300, -0.984, -0.810)
C19: at (-0.289, 0.084, 1.235)
O20: at (-0.907, -1.215, 1.201)
H21: at (1.708, -0.498, 0.757)
O22: at (-2.080, -1.131, -0.814)
C23: at (1.759, 2.261, 0.810)
H24: at (3.324, 0.666, -0.815)
H25: at (2.791, 2.086, -1.712)
H26: at (0.477, 1.769, -0.835)
H27: at (0.007, 0.267, 2.263)

SMILES: CC(C)[C@H]1CO[C@@H](OS(=O)(=O)O)C1